Conformers (computed, isolated molecules, atoms numbered as in the SMILES, hydrogens last, ±0.1 kcal/mol):

CC(=O)C/C(CS(C)(=O)=O)=N\O:

conformer: shape | ΔE (kcal/mol)
1: C1-C2-C4-C5 161°; C2-C4-C5-C6 -98°; C4-C5-C6-S7 62°; C5-C6-S7-C8 63°; C5-N11-O12-H23 180° | 0.00
2: C1-C2-C4-C5 150°; C2-C4-C5-C6 -34°; C4-C5-C6-S7 -65°; C5-C6-S7-C8 -64°; C5-N11-O12-H23 -176° | 1.42
3: C1-C2-C4-C5 173°; C2-C4-C5-C6 74°; C4-C5-C6-S7 78°; C5-C6-S7-C8 67°; C5-N11-O12-H23 178° | 1.57
4: C1-C2-C4-C5 180°; C2-C4-C5-C6 -70°; C4-C5-C6-S7 -78°; C5-C6-S7-C8 -68°; C5-N11-O12-H23 -177° | 1.58
5: C1-C2-C4-C5 156°; C2-C4-C5-C6 -43°; C4-C5-C6-S7 -57°; C5-C6-S7-C8 -178°; C5-N11-O12-H23 -178° | 2.37

CC(=O)C/C(Cc1ccc(C)cc1)=N\O:

1: C1-C2-C4-C5 39°; C2-C4-C5-C6 83°; C4-C5-C6-C7 -72°; C5-C6-C7-C8 91°; C5-N14-O15-H30 -177° | 0.00
2: C1-C2-C4-C5 89°; C2-C4-C5-C6 79°; C4-C5-C6-C7 65°; C5-C6-C7-C8 69°; C5-N14-O15-H30 -177° | 0.14
3: C1-C2-C4-C5 154°; C2-C4-C5-C6 -44°; C4-C5-C6-C7 -48°; C5-C6-C7-C8 -67°; C5-N14-O15-H30 -177° | 0.53
4: C1-C2-C4-C5 -162°; C2-C4-C5-C6 -89°; C4-C5-C6-C7 -62°; C5-C6-C7-C8 118°; C5-N14-O15-H30 -179° | 0.68
5: C1-C2-C4-C5 177°; C2-C4-C5-C6 69°; C4-C5-C6-C7 52°; C5-C6-C7-C8 70°; C5-N14-O15-H30 -180° | 0.78